Conformers (computed, gas phase, atoms numbered as in the SMILES, hydrogens last, ±0.4 kJ/mol):

O=C(O)[C@H]1CNC[C@H]2SCO[C@@H](CCO)[C@H]21

conformer: shape, relative energy (kJ/mol)
1: O1-C2-O3-H17 -5°; O1-C2-C4-C5 -22°; O11-C12-C13-C14 -57°; C12-C13-C14-O15 76°; C13-C14-O15-H32 -47°; C2 on C4 axial; S9 on C8 axial; C12 on C16 equatorial; C7 on C8 equatorial; C13 on C12 equatorial; C4 on C16 axial; hydrogen bond O15-H···O11 2.01 Å, 0.00
2: O1-C2-O3-H17 -158°; O1-C2-C4-C5 12°; O11-C12-C13-C14 -64°; C12-C13-C14-O15 -61°; C13-C14-O15-H32 178°; C2 on C4 axial; S9 on C8 axial; C12 on C16 equatorial; C7 on C8 equatorial; C13 on C12 equatorial; C4 on C16 axial; hydrogen bond O3-H···O11 1.71 Å, 2.72
3: O1-C2-O3-H17 -6°; O1-C2-C4-C5 -25°; O11-C12-C13-C14 -66°; C12-C13-C14-O15 -61°; C13-C14-O15-H32 -71°; C2 on C4 axial; S9 on C8 axial; C12 on C16 equatorial; C7 on C8 equatorial; C13 on C12 equatorial; C4 on C16 axial, 4.90
4: O1-C2-O3-H17 -158°; O1-C2-C4-C5 12°; O11-C12-C13-C14 -176°; C12-C13-C14-O15 54°; C13-C14-O15-H32 70°; C2 on C4 axial; S9 on C8 axial; C12 on C16 equatorial; C7 on C8 equatorial; C13 on C12 equatorial; C4 on C16 axial; hydrogen bond O3-H···O11 1.71 Å, 7.69
5: O1-C2-O3-H17 -6°; O1-C2-C4-C5 -23°; O11-C12-C13-C14 -176°; C12-C13-C14-O15 170°; C13-C14-O15-H32 59°; C2 on C4 axial; S9 on C8 axial; C12 on C16 equatorial; C7 on C8 equatorial; C13 on C12 equatorial; C4 on C16 axial, 12.51

O=C(O)[C@H]1CNC[C@H]2SCO[C@@H](CCO)[C@@H]21

1: O1-C2-O3-H17 0°; O1-C2-C4-C5 98°; O11-C12-C13-C14 -60°; C12-C13-C14-O15 -61°; C13-C14-O15-H32 -70°; C2 on C4 equatorial; S9 on C8 equatorial; C12 on C16 equatorial; C7 on C8 equatorial; C13 on C12 equatorial; C4 on C16 equatorial, 0.00
2: O1-C2-O3-H17 2°; O1-C2-C4-C5 -67°; O11-C12-C13-C14 -111°; C12-C13-C14-O15 -59°; C13-C14-O15-H32 -60°; C2 on C4 equatorial; S9 on C8 equatorial; C12 on C16 equatorial; C7 on C8 equatorial; C13 on C12 equatorial; C4 on C16 equatorial, 4.01
3: O1-C2-O3-H17 -177°; O1-C2-C4-C5 134°; O11-C12-C13-C14 63°; C12-C13-C14-O15 164°; C13-C14-O15-H32 -70°; hydrogen bond O3-H···N6 1.83 Å; hydrogen bond O15-H···O1 2.27 Å, 5.58
4: O1-C2-O3-H17 1°; O1-C2-C4-C5 -81°; O11-C12-C13-C14 57°; C12-C13-C14-O15 56°; C13-C14-O15-H32 51°; hydrogen bond O15-H···O1 1.98 Å, 9.25
5: O1-C2-O3-H17 0°; O1-C2-C4-C5 114°; O11-C12-C13-C14 63°; C12-C13-C14-O15 -70°; C13-C14-O15-H32 44°; hydrogen bond O15-H···O11 2.00 Å, 9.92

C=C(C)Cc1cccc(CCO)c1

1: C1-C2-C4-C5 -114°; C2-C4-C5-C6 -109°; C8-C9-C10-C11 87°; C9-C10-C11-O12 64°; C10-C11-O12-H28 -57°, 0.00
2: C1-C2-C4-C5 -117°; C2-C4-C5-C6 -111°; C8-C9-C10-C11 94°; C9-C10-C11-O12 -62°; C10-C11-O12-H28 58°, 0.27
3: C1-C2-C4-C5 -117°; C2-C4-C5-C6 -113°; C8-C9-C10-C11 -95°; C9-C10-C11-O12 61°; C10-C11-O12-H28 -57°, 0.36
4: C1-C2-C4-C5 -118°; C2-C4-C5-C6 69°; C8-C9-C10-C11 -94°; C9-C10-C11-O12 62°; C10-C11-O12-H28 -56°, 0.43
5: C1-C2-C4-C5 3°; C2-C4-C5-C6 -89°; C8-C9-C10-C11 83°; C9-C10-C11-O12 62°; C10-C11-O12-H28 -57°, 0.83